Enthalpies of isomers of C5H8O3 (computed, isolated molecules, 298.15 K, machine-learned potential, ±1.5 kJ/mol)

isomer	enthalpy above the lowest of these (kJ/mol)
C/C(O)=C/CC(=O)O	0.0
C=CCCOC(=O)O	30.4
CO/C(C)=C/C(=O)O	39.4
CO/C=C/OC(C)=O	119.5
O=C/C=C/[C@H](O)CO	131.5
COCC(=C=O)CO	189.9
C=C(O)CO/C=C\O	193.5
C=C(C)[C@H]1COOO1	580.4